Calculated bond lengths and angles (isolated molecules, atoms numbered as in the SMILES, hydrogens last)

CC[C@H]1C[C@H](OC)C(=O)O1:

bond	length (Å)
C1-C2	1.521
C2-C3	1.509
C3-C4	1.525
C4-C5	1.510
C5-O6	1.412
O6-C7	1.420
C5-C8	1.532
C8=O9	1.198
C8-O10	1.350
O10-C3	1.450

angle	value (degrees)
C1-C2-C3	113.0
C2-C3-C4	115.2
C2-C3-O10	108.8
C4-C3-O10	104.4
C3-C4-C5	102.6
C4-C5-O6	108.3
C4-C5-C8	102.0
O6-C5-C8	109.5
C5-O6-C7	113.1
C5-C8-O9	127.8
C5-C8-O10	109.2
O9-C8-O10	123.0
C8-O10-C3	110.8

CC[C@H]1C[C@@H](OC)C(=O)O1:

bond	length (Å)
C1-C2	1.521
C2-C3	1.509
C3-C4	1.523
C4-C5	1.514
C5-O6	1.395
O6-C7	1.421
C5-C8	1.532
C8=O9	1.196
C8-O10	1.352
O10-C3	1.451

angle	value (degrees)
C1-C2-C3	112.9
C2-C3-C4	115.3
C2-C3-O10	108.8
C4-C3-O10	104.7
C3-C4-C5	102.4
C4-C5-O6	111.8
C4-C5-C8	101.9
O6-C5-C8	114.0
C5-O6-C7	113.2
C5-C8-O9	128.1
C5-C8-O10	109.0
O9-C8-O10	122.9
C8-O10-C3	110.7

C[S@](=O)CO/C=C/C=O:

bond	length (Å)
C1-S2	1.793
S2=O3	1.483
S2-C4	1.825
C4-O5	1.403
O5-C6	1.356
C6=C7	1.337
C7-C8	1.456
C8=O9	1.213

angle	value (degrees)
C1-S2-O3	106.8
C1-S2-C4	96.4
O3-S2-C4	106.0
S2-C4-O5	113.7
C4-O5-C6	116.1
O5-C6-C7	121.1
C6-C7-C8	118.7
C7-C8-O9	124.2

C=C(C)/C=C/[C@H]1C[C@@H]1C=O:

bond	length (Å)
C1=C2	1.341
C2-C3	1.500
C2-C4	1.461
C4=C5	1.340
C5-C6	1.478
C6-C7	1.481
C7-C8	1.516
C8-C9	1.475
C9=O10	1.212
C8-C6	1.531

angle	value (degrees)
C1-C2-C3	121.6
C1-C2-C4	119.6
C3-C2-C4	118.8
C2-C4-C5	124.9
C4-C5-C6	124.9
C5-C6-C7	122.7
C5-C6-C8	118.9
C7-C6-C8	60.4
C6-C7-C8	61.4
C7-C8-C9	117.5
C7-C8-C6	58.2
C9-C8-C6	116.8
C8-C9-O10	123.6

C/N=C(/CC(C)=O)CC(=O)OC:

bond	length (Å)
C1-N2	1.457
N2=C3	1.271
C3-C4	1.509
C4-C5	1.522
C5-C6	1.500
C5=O7	1.213
C3-C8	1.510
C8-C9	1.512
C9=O10	1.205
C9-O11	1.336
O11-C12	1.434

angle	value (degrees)
C1-N2-C3	118.5
N2-C3-C4	118.3
N2-C3-C8	125.8
C4-C3-C8	115.9
C3-C4-C5	109.0
C4-C5-C6	116.3
C4-C5-O7	120.6
C6-C5-O7	123.1
C3-C8-C9	111.3
C8-C9-O10	125.1
C8-C9-O11	110.9
O10-C9-O11	124.0
C9-O11-C12	114.4

CC(=N)OCCCl:

bond	length (Å)
C1-C2	1.496
C2=N3	1.270
C2-O4	1.348
O4-C5	1.425
C5-C6	1.509
C6-Cl7	1.785

angle	value (degrees)
C1-C2-N3	128.6
C1-C2-O4	110.1
N3-C2-O4	121.3
C2-O4-C5	116.7
O4-C5-C6	112.5
C5-C6-Cl7	111.4